Conformers (calculated, gas phase, atoms numbered as in the SMILES, hydrogens last, from a machine-learned potential, ±0.4 kJ/mol):

C[C@H]1O[C@@H]1C1CC1

{"conformer": "1", "shape": "O3-C4-C5-C6 46°", "energy_above_the_lowest_kj_per_mol": 0.0}
{"conformer": "2", "shape": "O3-C4-C5-C6 168°", "energy_above_the_lowest_kj_per_mol": 2.9}
{"conformer": "3", "shape": "O3-C4-C5-C6 -60°", "energy_above_the_lowest_kj_per_mol": 6.0}

C1CC[C@]23SCC[C@H]2CCO[C@H]3C1

{"conformer": "1", "shape": "S5 on C4 axial; C8 on C4 equatorial; O11 on C12 equatorial; C3 on C4 equatorial; S5 on C4 axial; C7 on C8 equatorial; C13 on C12 equatorial", "energy_above_the_lowest_kj_per_mol": 0.0}
{"conformer": "2", "shape": "differs in other angles", "energy_above_the_lowest_kj_per_mol": 19.4}
{"conformer": "3", "shape": "differs in other angles", "energy_above_the_lowest_kj_per_mol": 24.7}

C1CC[C@]23SCC[C@H]2CCO[C@@H]3C1

{"conformer": "1", "shape": "S5 on C4 axial; C8 on C4 equatorial; O11 on C12 axial; C3 on C4 axial; S5 on C4 equatorial; C7 on C8 axial; C13 on C12 equatorial", "energy_above_the_lowest_kj_per_mol": 0.0}
{"conformer": "2", "shape": "differs in other angles", "energy_above_the_lowest_kj_per_mol": 18.6}
{"conformer": "3", "shape": "differs in other angles", "energy_above_the_lowest_kj_per_mol": 29.2}

C1CC[C@]23SCC[C@@H]2CCO[C@@H]3C1

{"conformer": "1", "shape": "S5 on C4 axial; C8 on C4 equatorial; O11 on C12 axial; C3 on C4 axial; S5 on C4 equatorial; C7 on C8 equatorial; C13 on C12 equatorial", "energy_above_the_lowest_kj_per_mol": 0.0}
{"conformer": "2", "shape": "differs in other angles", "energy_above_the_lowest_kj_per_mol": 26.8}

C#CN1C[C@H]2NCS[C@]3(CN)CC[C@H]3[C@@H]2[C@@H]1NC(C)=O

{"conformer": "1", "shape": "S8-C9-C10-N11 48°; C9-C10-N11-H30 171°; C15-C16-N17-C18 108°; C16-N17-C18-C19 169°; hydrogen bond N6-H···N11 2.16 Å", "energy_above_the_lowest_kj_per_mol": 0.0}
{"conformer": "2", "shape": "S8-C9-C10-N11 48°; C9-C10-N11-H30 -73°; C15-C16-N17-C18 113°; C16-N17-C18-C19 166°; hydrogen bond N6-H···N11 2.16 Å", "energy_above_the_lowest_kj_per_mol": 1.4}
{"conformer": "3", "shape": "S8-C9-C10-N11 -64°; C9-C10-N11-H30 -175°; C15-C16-N17-C18 109°; C16-N17-C18-C19 168°", "energy_above_the_lowest_kj_per_mol": 10.1}
{"conformer": "4", "shape": "S8-C9-C10-N11 65°; C9-C10-N11-H30 -156°; C15-C16-N17-C18 109°; C16-N17-C18-C19 169°", "energy_above_the_lowest_kj_per_mol": 20.7}

C#CN1C[C@H]2NCS[C@]3(CN)CC[C@@H]3[C@H]2[C@@H]1NC(C)=O

{"conformer": "1", "shape": "S8-C9-C10-N11 -58°; C9-C10-N11-H30 -66°; C15-C16-N17-C18 76°; C16-N17-C18-C19 172°", "energy_above_the_lowest_kj_per_mol": 0.0}
{"conformer": "2", "shape": "S8-C9-C10-N11 -177°; C9-C10-N11-H30 164°; C15-C16-N17-C18 77°; C16-N17-C18-C19 171°", "energy_above_the_lowest_kj_per_mol": 9.5}
{"conformer": "3", "shape": "S8-C9-C10-N11 -59°; C9-C10-N11-H30 -64°; C15-C16-N17-C18 81°; C16-N17-C18-C19 171°", "energy_above_the_lowest_kj_per_mol": 10.2}
{"conformer": "4", "shape": "S8-C9-C10-N11 -177°; C9-C10-N11-H30 58°; C15-C16-N17-C18 84°; C16-N17-C18-C19 175°", "energy_above_the_lowest_kj_per_mol": 15.8}
{"conformer": "5", "shape": "S8-C9-C10-N11 -178°; C9-C10-N11-H30 -166°; C15-C16-N17-C18 101°; C16-N17-C18-C19 178°", "energy_above_the_lowest_kj_per_mol": 17.0}